# Acidities, calculated (gas phase, 298.15 K, ±0.5 kcal/mol)

## CC(=O)NCC(CN)c1ccc(F)cc1

ion formed: atom; deprotonation enthalpy (kcal/mol)
CC(=O)[N-]CC(CN)c1ccc(F)cc1: N; 350.5
[CH2-]C(=O)NCC(CN)c1ccc(F)cc1: C; 367.1
CC(=O)NCC(C[NH-])c1ccc(F)cc1: N; 384.0

## CC(C)(C)c1cc([N+](=O)[O-])n[nH]1

CC(C)(C)c1cc([N+](=O)[O-])n[n-]1: N; 331.8

## C=CC(O)Cc1ccccc1

C=CC([O-])Cc1ccccc1: O; 366.3

## O=S(=O)(NC1CCSCC1)C1CCCN1

O=S(=O)([N-]C1CCSCC1)C1CCCN1: N; 339.5
O=S(=O)(NC1CCSCC1)[C-]1CCCN1: C; 370.5

## CC(C)CC(=O)CC#N

CC(C)CC(=O)[CH-]C#N: C; 335.8
CC(C)[CH-]C(=O)CC#N: C; 351.0

## C=CN(C)Cc1ccc(N)cc1

C=CN(C)Cc1ccc([NH-])cc1: N; 362.3

## CC(=O)Nc1sccc1C=NO

CC(=O)[N-]c1sccc1C=NO: N; 337.7
[CH2-]C(=O)Nc1sccc1C=NO: C; 360.4

## NCCNc1cccc([N+](=O)[O-])c1

NCC[N-]c1cccc([N+](=O)[O-])c1: N; 348.9